Conformers of C/C=N\CCC, computed (isolated molecules, atoms numbered as in the SMILES, hydrogens last, ±0.4 kJ/mol):

| conformer | shape | relative energy (kJ/mol) |
| --- | --- | --- |
| 1 | C2-N3-C4-C5 178°; N3-C4-C5-C6 -64° | 0.0 |
| 2 | C2-N3-C4-C5 -113°; N3-C4-C5-C6 69° | 0.1 |
| 3 | C2-N3-C4-C5 -94°; N3-C4-C5-C6 -175° | 0.6 |
| 4 | C2-N3-C4-C5 -180°; N3-C4-C5-C6 -180° | 0.9 |
| 5 | C2-N3-C4-C5 -94°; N3-C4-C5-C6 -60° | 2.3 |